# Calculated isomers (isolated molecules, 298.15 K)

## C5H9NO (±0.7 kJ/mol)

isomer,ΔH relative to the lowest isomer listed (kJ/mol)
C/C=N/CC(C)=O,0.0
C/C=N\CC(C)=O,12.4

## C9H14O (±1.9 kJ/mol)

isomer,ΔH relative to the lowest isomer listed (kJ/mol)
C=C[C@H]1CC[C@H](C=O)CC1,0.0
C=C(C)C(=O)CC1CCC1,63.9
C=C(C)CC(=O)C1CCC1,68.6
CCC(=O)/C=C/CC1CC1,75.0
C=C(C)/C=C/[C@@H](O)C(=C)C,88.5

## C10H10N6O (±1.1 kJ/mol)

isomer,ΔH relative to the lowest isomer listed (kJ/mol)
C[C@@H](/N=C/c1ncc(C#N)[nH]1)Oc1cc[nH]n1,0.0
C[C@@H](/N=C\c1ncc(C#N)[nH]1)Oc1cc[nH]n1,13.0

## C6H13BO2 (±1.7 kJ/mol)

isomer	ΔH relative to the lowest isomer listed (kJ/mol)
dihydroxyborylcyclohexane, OB(O)C1CCCCC1	0.0
C[C@@H]1CCC[C@H]1B(O)O	15.0
CC(C)(C)/C=C/B(O)O	45.3
COC(=O)CBC(C)C	346.7

## C11H16OS (±1 kJ/mol)

isomer,ΔH relative to the lowest isomer listed (kJ/mol)
CC(C)[C@@H](c1ccccc1)[S@@](C)=O,0.0
CC(C)[C@@H](c1ccccc1)[S@](C)=O,2.4

## C6H10FNO2 (±1.9 kJ/mol)

isomer,ΔH relative to the lowest isomer listed (kJ/mol)
O=C(O)N1CCC(F)CC1,0.0
O=C(O)[C@@H]1CCC[C@@H](F)N1,11.8
CC(=O)CCN(C=O)CF,77.9
CC(=O)CCC(=N)OCF,115.2
O=C(NCF)OCC1CC1,127.0
O=C(NCC1CC1)OCF,134.9
CC(=O)CCOC(=N)CF,137.5
O=C(O)C1CCN(F)CC1,205.1
N#CCCOCOCCF,206.2
O=CN(CCF)C[C@@H]1CO1,224.1
CC(=O)C[C@@H](CCF)N=O,316.0
O=[N+]([O-])[C@@H](F)CC1CCC1,426.5